## Bond lengths and angles of NC(=O)[C@H](CO)C[N+](=O)[O-] (calculated, gas phase, atoms numbered as in the SMILES, hydrogens last)

bond: length (Å)
- N1-C2: 1.349
- C2=O3: 1.223
- C2-C4: 1.525
- C4-C5: 1.529
- C5-O6: 1.408
- C4-C7: 1.520
- C7-N8: 1.502
- N8=O9: 1.216
- N8-O10: 1.226
- N1-H11: 1.004
- N1-H12: 1.004
- C4-H13: 1.090
- C5-H14: 1.093
- C5-H15: 1.090
- O6-H16: 0.966
- C7-H17: 1.089
- C7-H18: 1.084

angle: value (degrees)
- N1-C2-O3: 122.6
- N1-C2-C4: 115.8
- O3-C2-C4: 121.6
- C2-C4-C5: 109.6
- C2-C4-C7: 110.8
- C5-C4-C7: 109.0
- C4-C5-O6: 112.4
- C4-C7-N8: 113.3
- C7-N8-O9: 116.7
- C7-N8-O10: 118.4
- O9-N8-O10: 124.8